Electron affinities of radicals (calculated, gas phase, 298.15 K, machine-learned potential, ±2 kJ/mol)

radical: anion, electron affinity (kJ/mol)
CN(C)C=C[CH]C(N)=O: CN(C)C=C[CH-]C(N)=O, 110
CSc1ncc([O])cn1: CSc1ncc([O-])cn1, 263
CN(C)C=CCC([NH])=O: CN(C)C=CCC([NH-])=O, 270
O=[N+]([O-])OC[S]: O=[N+]([O-])OC[S-], 274